# Reaction thermochemistry (computed, gas phase, 298.15 K, machine-learned potential, ±0.6 kcal/mol)

reaction,heat of reaction (kcal/mol),Gibbs energy of reaction (kcal/mol)
CC(C)COCCCO + C (methane) = CC (ethane) + CCCOCCCO,4.4,3.3
CSCC=CC(=O)CS + BrBr (bromine) = CSCC(Br)C(Br)C(=O)CS,-24.4,-12.3
C#CC1CCCC(CO)N1 + [H][H] (hydrogen) = C=CC1CCCC(CO)N1,-41.8,-33.0
C#CCC(=O)CC=C + [H][H] (hydrogen) = C=CCC(=O)CC=C,-40.7,-31.6
CCNC(=O)C(N)N + O (water) = CCN (ethylamine) + NC(N)C(=O)O,9.5,8.6
FC(F)(F)C1CCCC(Br)C1 = FC(F)(F)C1CC=CCC1 + Br (hydrogen bromide),17.7,6.4